Conformers of Fc1ccc([C@H]2C=CCC[C@H]2C2CCC2)cc1 (calculated, isolated molecules, atoms numbered as in the SMILES, hydrogens last, from a machine-learned potential, ±0.1 kcal/mol):

conformer	shape	ΔE (kcal/mol)
1	C4-C5-C6-C7 139°; C10-C11-C12-C13 -63°	0.00
2	C4-C5-C6-C7 155°; C10-C11-C12-C13 -156°	0.74
3	C4-C5-C6-C7 147°; C10-C11-C12-C13 -152°	2.80